Calculated electron affinities of radicals (gas phase, 298.15 K, machine-learned potential, ±3 kJ/mol)

| radical | anion | electron affinity (kJ/mol) |
| --- | --- | --- |
| COC(=O)[C]1CC(OC(C)=O)CCC1=O | COC(=O)[C-]1CC(OC(C)=O)CCC1=O | 257.2 |
| [CH2]C(=O)OC1CCC(=O)C(C(=O)OC)C1 | [CH2-]C(=O)OC1CCC(=O)C(C(=O)OC)C1 | 211.5 |
| COC(=O)C1CC(OC(C)=O)C[CH]C1=O | COC(=O)C1CC(OC(C)=O)C[CH-]C1=O | 197.8 |